One bond to hydrogen stretched or pressed, calculated positions (Å) and forces (kcal/mol/Å, ±0.2). Atoms in the order of the SMILES, hydrogens last

molecule	bond	relaxed length (Å)	length (Å)	force on H, away from its neighbour (kcal/mol/Å)	energy above the relaxed shape (kcal/mol)
C=CCC=C=CC(C)C	C3–H14	1.091	1.002	84.7	3.4
Nc1ccc(CC(=O)[C@@H](O)CO)cc1	C13–H26	1.084	0.997	88.7	3.5

C=CCC=C=CC(C)C

{"atoms": ["C", "C", "C", "C", "C", "C", "C", "C", "C", "H", "H", "H", "H", "H", "H", "H", "H", "H", "H", "H", "H", "H", "H"],
 "positions": [[-3.027, 1.111, 2.688], [-1.986, 0.985, 1.867], [-0.726, 0.247, 2.207], [-0.544, -0.959, 1.319], [0.435, -1.094, 0.46], [1.411, -1.207, -0.404], [1.371, -0.706, -1.827], [0.036, -0.072, -2.185], [2.521, 0.271, -2.063], [-3.008, 0.685, 3.684], [-3.92, 1.642, 2.392], [-2.035, 1.414, 0.872], [-0.765, -0.067, 3.253], [0.068, 0.849, 2.097], [-1.292, -1.741, 1.396], [2.334, -1.684, -0.083], [1.529, -1.572, -2.477], [0.038, 0.252, -3.225], [-0.788, -0.769, -2.04], [-0.151, 0.801, -1.557], [2.395, 1.159, -1.444], [3.482, -0.181, -1.814], [2.552, 0.583, -3.108]],
 "forces": [[-0.7, 0.2, 0.4], [-2.0, -0.6, 0.5], [-62.4, -48.2, 9.2], [-1.7, -1.9, 0.3], [-0.2, 0.5, 0.5], [0.7, -0.2, -0.2], [-0.2, 0.1, -0.3], [0.0, 0.0, 0.2], [0.5, -0.6, -0.2], [0.1, 0.2, -0.5], [0.4, -0.1, 0.0], [0.1, 0.0, -0.2], [-1.3, -0.9, -0.1], [67.0, 51.0, -9.4], [0.2, -0.1, -0.3], [-0.3, 0.2, -0.1], [0.0, 0.0, 0.1], [-0.1, 0.0, -0.2], [0.1, 0.1, 0.0], [0.0, -0.1, 0.0], [0.0, 0.1, 0.1], [-0.4, 0.4, -0.1], [0.1, 0.0, 0.3]]}

Nc1ccc(CC(=O)[C@@H](O)CO)cc1

{"atoms": ["N", "C", "C", "C", "C", "C", "C", "O", "C", "O", "C", "O", "C", "C", "H", "H", "H", "H", "H", "H", "H", "H", "H", "H", "H", "H", "H"],
 "positions": [[-2.003, -2.491, -3.003], [-1.454, -1.974, -1.829], [-0.096, -2.127, -1.55], [0.456, -1.559, -0.408], [-0.322, -0.829, 0.484], [0.265, -0.197, 1.721], [0.138, 1.306, 1.708], [-0.426, 1.918, 2.591], [0.724, 2.085, 0.534], [0.633, 3.463, 0.802], [2.183, 1.737, 0.306], [2.932, 1.901, 1.492], [-1.68, -0.679, 0.198], [-2.241, -1.24, -0.938], [-1.507, -3.277, -3.386], [-2.993, -2.666, -2.957], [0.53, -2.693, -2.228], [1.511, -1.699, -0.208], [1.326, -0.441, 1.804], [-0.233, -0.55, 2.624], [0.15, 1.823, -0.363], [0.068, 3.535, 1.585], [2.288, 0.698, -0.001], [2.565, 2.372, -0.497], [2.792, 2.808, 1.779], [-2.259, -0.163, 0.824], [-3.296, -1.109, -1.141]],
 "forces": [[-0.7, 0.9, 0.7], [0.1, -0.5, -0.8], [-0.7, 0.0, 0.0], [0.7, -0.2, 0.5], [0.3, -0.8, -1.9], [0.1, -0.1, 0.8], [0.2, 0.4, -0.2], [0.0, 0.0, -0.1], [-0.1, 0.1, 0.5], [0.0, -0.5, -0.1], [0.3, 0.3, -0.1], [0.2, -0.3, -0.2], [49.7, -44.1, -52.9], [1.4, -1.0, -1.3], [0.3, -0.5, -0.1], [0.4, -0.1, -0.2], [0.1, 0.0, -0.1], [0.2, 0.0, 0.0], [-0.2, 0.0, 0.0], [0.1, 0.1, -0.2], [-0.2, 0.1, -0.1], [0.1, 0.1, 0.1], [0.0, -0.1, 0.0], [-0.2, -0.2, 0.1], [-0.2, 0.4, 0.1], [-51.7, 45.9, 55.6], [-0.1, 0.1, 0.1]]}